Reaction enthalpies from bond strengths, calculated (gas phase, 298.15 K, bond dissociation enthalpies in kJ/mol, machine-learned potential, ±3 kJ/mol):

COC(=O)c1c[nH]c(-c2ccccc2)n1 + ClCl → COC(=O)Cl + Clc1c[nH]c(-c2ccccc2)n1: ΔH -66.9 kJ/mol
  broken: C-C in COC(=O)c1c[nH]c(-c2ccccc2)n1 469.8, Cl-Cl in ClCl 242.0
  formed: C-Cl in COC(=O)Cl 359.7, C-Cl in Clc1c[nH]c(-c2ccccc2)n1 419.0